## Bonds broken and formed, computed (gas phase, 298.15 K, bond dissociation enthalpies in kcal/mol, from a machine-learned potential, ±0.5 kcal/mol)

CSc1c[nH]c(C=O)n1 + Br → CBr + O=Cc1nc(S)c[nH]1
Broken: C-S in CSc1c[nH]c(C=O)n1 66.6, Br-H in Br 87.2
Formed: C-Br in CBr 70.2, S-H in O=Cc1nc(S)c[nH]1 79.1
ΔH = 153.8 - 149.3 = 4.5 kcal/mol

CC(=O)NCC(=O)C=CCOC(C)=O + Cl → CC(=O)NCCl + CC(=O)OCC=CC=O
Broken: C-C in CC(=O)NCC(=O)C=CCOC(C)=O 79.1, Cl-H in Cl 103.0
Formed: C-Cl in CC(=O)NCCl 77.1, C-H in CC(=O)OCC=CC=O 90.5
ΔH = 182.1 - 167.6 = 14.5 kcal/mol

CC(C)c1cncc(Cl)c1 + S → CC(C)c1cnc(S)c(Cl)c1 + [H][H]
Broken: C-H in CC(C)c1cncc(Cl)c1 108.6, S-H in S 90.9
Formed: C-S in CC(C)c1cnc(S)c(Cl)c1 86.1, H-H in [H][H] 104.1
ΔH = 199.5 - 190.2 = 9.3 kcal/mol